**Bond strengths (calculated, gas phase, 298.15 K, machine-learned potential, ±2 kJ/mol)**

**CCc1c[nH]c(OC(C)=O)n1**

{"bond": "C-O", "radicals_formed": "CCc1c[nH]c([O])n1 + C[C]=O (acetyl radical)", "bond_dissociation_enthalpy_kj_per_mol": 266.1}
{"bond": "C-C", "radicals_formed": "[CH3] (methyl radical) + [CH2]c1c[nH]c(OC(C)=O)n1", "bond_dissociation_enthalpy_kj_per_mol": 328.7}
{"bond": "C-H", "radicals_formed": "C[CH]c1c[nH]c(OC(C)=O)n1 + [H] (hydrogen atom)", "bond_dissociation_enthalpy_kj_per_mol": 368.8}
{"bond": "N-H", "radicals_formed": "CCC1=C[N]C(OC(C)=O)=N1 + [H] (hydrogen atom)", "bond_dissociation_enthalpy_kj_per_mol": 384.4}
{"bond": "C-C", "radicals_formed": "CCc1c[nH]c(O[C]=O)n1 + [CH3] (methyl radical)", "bond_dissociation_enthalpy_kj_per_mol": 402.3}
{"bond": "C-H", "radicals_formed": "[CH2]C(=O)Oc1nc(CC)c[nH]1 + [H] (hydrogen atom)", "bond_dissociation_enthalpy_kj_per_mol": 410.1}
{"bond": "C-H", "radicals_formed": "[CH2]Cc1c[nH]c(OC(C)=O)n1 + [H] (hydrogen atom)", "bond_dissociation_enthalpy_kj_per_mol": 426.6}
{"bond": "C-O", "radicals_formed": "CCc1c[nH][c]n1 + CC([O])=O", "bond_dissociation_enthalpy_kj_per_mol": 443.3}
{"bond": "C-C", "radicals_formed": "[CH2]C (ethyl radical) + CC(=O)Oc1n[c]c[nH]1", "bond_dissociation_enthalpy_kj_per_mol": 457.1}
{"bond": "C-H", "radicals_formed": "CCc1[c][nH]c(OC(C)=O)n1 + [H] (hydrogen atom)", "bond_dissociation_enthalpy_kj_per_mol": 504.1}

**CCc1c[nH]c(S(C)(=O)=O)n1**

{"bond": "C-S", "radicals_formed": "CCc1c[nH]c([S](=O)=O)n1 + [CH3] (methyl radical)", "bond_dissociation_enthalpy_kj_per_mol": 309.6}
{"bond": "C-C", "radicals_formed": "[CH3] (methyl radical) + [CH2]c1c[nH]c(S(C)(=O)=O)n1", "bond_dissociation_enthalpy_kj_per_mol": 334.0}
{"bond": "C-S", "radicals_formed": "CCc1c[nH][c]n1 + C[S](=O)=O", "bond_dissociation_enthalpy_kj_per_mol": 356.8}
{"bond": "C-H", "radicals_formed": "C[CH]c1c[nH]c(S(C)(=O)=O)n1 + [H] (hydrogen atom)", "bond_dissociation_enthalpy_kj_per_mol": 372.9}
{"bond": "N-H", "radicals_formed": "CCC1=C[N]C(S(C)(=O)=O)=N1 + [H] (hydrogen atom)", "bond_dissociation_enthalpy_kj_per_mol": 410.2}
{"bond": "C-H", "radicals_formed": "[CH2]Cc1c[nH]c(S(C)(=O)=O)n1 + [H] (hydrogen atom)", "bond_dissociation_enthalpy_kj_per_mol": 428.1}
{"bond": "C-H", "radicals_formed": "[CH2]S(=O)(=O)c1nc(CC)c[nH]1 + [H] (hydrogen atom)", "bond_dissociation_enthalpy_kj_per_mol": 437.6}
{"bond": "C-C", "radicals_formed": "[CH2]C (ethyl radical) + CS(=O)(=O)c1n[c]c[nH]1", "bond_dissociation_enthalpy_kj_per_mol": 458.2}
{"bond": "C-H", "radicals_formed": "CCc1[c][nH]c(S(C)(=O)=O)n1 + [H] (hydrogen atom)", "bond_dissociation_enthalpy_kj_per_mol": 505.1}

**CCc1c[nH]c(SC)n1**

{"bond": "C-S", "radicals_formed": "CCc1c[nH]c([S])n1 + [CH3] (methyl radical)", "bond_dissociation_enthalpy_kj_per_mol": 264.7}
{"bond": "C-C", "radicals_formed": "[CH3] (methyl radical) + [CH2]c1c[nH]c(SC)n1", "bond_dissociation_enthalpy_kj_per_mol": 327.0}
{"bond": "N-H", "radicals_formed": "CCC1=C[N]C(SC)=N1 + [H] (hydrogen atom)", "bond_dissociation_enthalpy_kj_per_mol": 355.8}
{"bond": "C-H", "radicals_formed": "C[CH]c1c[nH]c(SC)n1 + [H] (hydrogen atom)", "bond_dissociation_enthalpy_kj_per_mol": 367.7}
{"bond": "C-S", "radicals_formed": "CCc1c[nH][c]n1 + C[S]", "bond_dissociation_enthalpy_kj_per_mol": 382.5}
{"bond": "C-H", "radicals_formed": "[CH2]Sc1nc(CC)c[nH]1 + [H] (hydrogen atom)", "bond_dissociation_enthalpy_kj_per_mol": 399.1}
{"bond": "C-H", "radicals_formed": "[CH2]Cc1c[nH]c(SC)n1 + [H] (hydrogen atom)", "bond_dissociation_enthalpy_kj_per_mol": 426.0}
{"bond": "C-C", "radicals_formed": "[CH2]C (ethyl radical) + CSc1n[c]c[nH]1", "bond_dissociation_enthalpy_kj_per_mol": 455.2}
{"bond": "C-H", "radicals_formed": "CCc1[c][nH]c(SC)n1 + [H] (hydrogen atom)", "bond_dissociation_enthalpy_kj_per_mol": 503.6}

**CCc1c[nH]c([N+](=O)[O-])n1**

{"bond": "C-N", "radicals_formed": "CCc1c[nH][c]n1 + O=[N+][O-]", "bond_dissociation_enthalpy_kj_per_mol": 309.8}
{"bond": "C-C", "radicals_formed": "[CH3] (methyl radical) + [CH2]c1c[nH]c([N+](=O)[O-])n1", "bond_dissociation_enthalpy_kj_per_mol": 334.6}
{"bond": "C-H", "radicals_formed": "C[CH]c1c[nH]c([N+](=O)[O-])n1 + [H] (hydrogen atom)", "bond_dissociation_enthalpy_kj_per_mol": 372.3}
{"bond": "N-H", "radicals_formed": "CCC1=C[N]C([N+](=O)[O-])=N1 + [H] (hydrogen atom)", "bond_dissociation_enthalpy_kj_per_mol": 412.4}
{"bond": "C-H", "radicals_formed": "[CH2]Cc1c[nH]c([N+](=O)[O-])n1 + [H] (hydrogen atom)", "bond_dissociation_enthalpy_kj_per_mol": 427.5}
{"bond": "C-C", "radicals_formed": "[CH2]C (ethyl radical) + O=[N+]([O-])c1n[c]c[nH]1", "bond_dissociation_enthalpy_kj_per_mol": 460.7}
{"bond": "C-H", "radicals_formed": "CCc1[c][nH]c([N+](=O)[O-])n1 + [H] (hydrogen atom)", "bond_dissociation_enthalpy_kj_per_mol": 505.0}